# Enthalpies of homolysis (computed, isolated molecules, 298.15 K, ±0.6 kcal/mol)

## C1CCC2(OC3CCSC3)CCCOCC2C1

bond	radicals formed	enthalpy of homolysis (kcal/mol)
C-H	[CH]1CCC2(OC3CCSC3)CCCOCC2C1 + [H]	99.2
C-H	[CH]1CSCC1OC12CCCCC1COCCC2 + [H]	99.0
C-H	[CH]1CCCC2(OC3CCSC3)CCCOCC12 + [H]	98.9
C-H	[CH]1CCC2COCCCC2(OC2CCSC2)C1 + [H]	98.9
C-H	[CH]1CCCC2COCCCC12OC1CCSC1 + [H]	98.1
C-H	[CH]1CCOCC2CCCCC12OC1CCSC1 + [H]	96.5
C-H	[CH]1COCC2CCCCC2(OC2CCSC2)C1 + [H]	96.3
C-H	C1CCC2(OC3CCSC3)CCCOC[C]2C1 + [H]	96.2
C-H	C1CCC2(O[C]3CCSC3)CCCOCC2C1 + [H]	94.5
C-H	[CH]1OCCCC2(OC3CCSC3)CCCCC12 + [H]	94.1
C-H	[CH]1CCC2(OC3CCSC3)CCCCC2CO1 + [H]	92.6
C-H	[CH]1SCCC1OC12CCCCC1COCCC2 + [H]	91.6
C-H	[CH]1CC(OC23CCCCC2COCCC3)CS1 + [H]	90.5
C-O	C1CCC2COCCC[C]2C1 + [O]C1CCSC1	83.8
C-O	[O]C12CCCCC1COCCC2 + [CH]1CCSC1	82.9

## C1CCC23CCCC2NC3C1

bond	radicals formed	enthalpy of homolysis (kcal/mol)
C-H	[CH]1CC2NC3CCCCC23C1 + [H]	97.8
C-H	C1CCC23CCC[C]2NC3C1 + [H]	97.1
C-H	[CH]1CCC23CCCCC2NC13 + [H]	96.9
C-H	[CH]1CCC2NC3CCCCC123 + [H]	96.4
C-H	[CH]1CCCC23CCCC2NC13 + [H]	95.2
C-H	[CH]1CCC23CCCC2NC3C1 + [H]	94.9
C-H	[CH]1CCC2NC3CCCC23C1 + [H]	94.4
N-H	C1CCC23CCCC2[N]C3C1 + [H]	93.4
C-H	[CH]1CCCC2NC3CCCC123 + [H]	93.3
C-H	C1CCC23CCCC2N[C]3C1 + [H]	91.3

## C1CCC23CCNC2SNC3C1

bond	radicals formed	enthalpy of homolysis (kcal/mol)
C-H	[CH]1CCC2NSC3NCCC23C1 + [H]	99.4
C-H	[CH]1CCCC23CCNC2SNC13 + [H]	98.3
C-H	[CH]1CCCC2NSC3NCCC123 + [H]	98.2
C-H	[CH]1CCC23CCNC2SNC3C1 + [H]	97.8
C-H	[CH]1CNC2SNC3CCCCC132 + [H]	96.6
C-H	C1CCC23CCNC2SN[C]3C1 + [H]	93.9
N-H	C1CCC23CC[N]C2SNC3C1 + [H]	93.4
C-H	[CH]1CC23CCCCC2NSC3N1 + [H]	90.9
C-H	C1CCC23CCN[C]2SNC3C1 + [H]	90.6
N-H	C1CCC23CCNC2S[N]C3C1 + [H]	80.5

## C1CCC23CCSC2OCCC3C1

bond	radicals formed	enthalpy of homolysis (kcal/mol)
C-H	[CH]1COC2SCCC23CCCCC13 + [H]	99.7
C-H	[CH]1CCCC2CCOC3SCCC123 + [H]	99.2
C-H	[CH]1CCCC23CCSC2OCCC13 + [H]	99.1
C-H	[CH]1CCC23CCSC2OCCC3C1 + [H]	98.5
C-H	[CH]1CSC2OCCC3CCCCC132 + [H]	98.2
C-H	[CH]1CCC2CCOC3SCCC23C1 + [H]	98.0
C-H	[CH]1CC2CCCCC23CCSC3O1 + [H]	96.2
C-H	C1CCC23CCS[C]2OCCC3C1 + [H]	95.9
C-H	C1CCC23CCSC2OCC[C]3C1 + [H]	95.4
C-H	[CH]1CC23CCCCC2CCOC3S1 + [H]	91.9

## C1CCC23OCCC2SCC3C1

bond	radicals formed	enthalpy of homolysis (kcal/mol)
C-H	[CH]1CCCC2CSC3CCOC123 + [H]	99.3
C-H	[CH]1CCC23OCCC2SCC3C1 + [H]	99.0
C-H	[CH]1CCCC23OCCC2SCC13 + [H]	98.9
C-H	[CH]1CCC2CSC3CCOC23C1 + [H]	98.8
C-H	[CH]1COC23CCCCC2CSC13 + [H]	98.1
C-H	C1CCC23OCCC2SC[C]3C1 + [H]	98.0
C-H	C1CCC23OCC[C]2SCC3C1 + [H]	95.5
C-H	[CH]1CC2SCC3CCCCC32O1 + [H]	94.3
C-H	[CH]1SC2CCOC23CCCCC13 + [H]	93.6

## C1CCC23SCCC2CCCC3C1

bond	radicals formed	enthalpy of homolysis (kcal/mol)
C-H	C1CCC23SCC[C]2CCCC3C1 + [H]	99.5
C-H	[CH]1CCCC23SCCC2CCCC13 + [H]	99.3
C-H	[CH]1CCC2CCSC23CCCCC13 + [H]	99.2
C-H	[CH]1CCC2CCCC3CCSC23C1 + [H]	99.1
C-H	[CH]1CC2CCCCC23SCCC3C1 + [H]	99.0
C-H	[CH]1CCC23SCCC2CCCC3C1 + [H]	98.7
C-H	[CH]1CSC23CCCCC2CCCC13 + [H]	98.2
C-H	[CH]1CCC2CCCCC23SCCC13 + [H]	97.9
C-H	[CH]1CCCC2CCCC3CCSC123 + [H]	97.8
C-H	C1CCC23SCCC2CCC[C]3C1 + [H]	94.7
C-H	[CH]1CC2CCCC3CCCCC23S1 + [H]	90.3